Geometry and vibrations (computed, isolated molecules, Å, at the energy minimum)

NC(=O)c1cncc(CNCO)c1, C8H11N3O2

Vibrational wavenumbers, cm⁻¹: 13, 41, 53, 112, 145, 158, 164, 221, 248, 330, 349, 362, 394, 420, 490, 513, 546, 561, 616, 635, 709, 726, 769, 796, 907, 929, 965, 976, 988, 998, 1012, 1045, 1099, 1122, 1137, 1154, 1190, 1244, 1258, 1268, 1296, 1309, 1350, 1387, 1395, 1441, 1460, 1493, 1512, 1522, 1529, 1620, 1631, 1651, 1757, 3031, 3038, 3084, 3086, 3166, 3173, 3193, 3547, 3602, 3735, 3846
Zero-point energy: 512 kJ/mol
Entropy at 298.15 K (vibrations below 60 cm^-1 counted as 60): 469.4 J/(mol K)
Rotational constants (GHz): 1.341, 0.481, 0.384

24
C8H11N3O2
O 1.6848 -0.9436 2.7759
C -1.3015 1.3406 -0.4352
N -1.8732 1.4783 0.7592
C 0.5010 0.6180 -2.0391
H -0.7971 -1.6621 -1.4203
O 0.9500 -2.1612 -2.4136
C -0.0534 0.7473 -0.6471
H 1.0069 0.0973 4.9007
N 0.4324 0.3694 4.1233
H 0.5107 1.5972 -2.5184
C 0.0571 0.4201 1.7251
H -1.8650 1.7119 -1.2826
N -0.3501 -0.2519 -2.8509
H -0.0656 -0.2011 -3.8194
H -1.6970 1.1176 2.7701
H 0.9558 -2.9441 -1.8596
H -0.0806 1.2269 4.1981
C -0.3705 -1.6134 -2.4238
H -1.0043 -2.1744 -3.1113
H 1.5317 0.2596 -1.9801
H 1.5881 -0.2148 0.3684
C 0.6266 0.2731 0.4611
C -1.1936 1.0203 1.8159
C 0.8069 -0.1109 2.9037

O=[N+]([O-])OCCC(F)(F)F, C3H4F3NO3

Vibrational wavenumbers, cm⁻¹: 36, 68, 71, 135, 168, 304, 357, 381, 405, 544, 561, 596, 651, 700, 773, 801, 863, 871, 1023, 1049, 1092, 1201, 1202, 1286, 1297, 1320, 1353, 1376, 1446, 1490, 1499, 1713, 3089, 3104, 3146, 3168
Zero-point energy: 234 kJ/mol
Entropy at 298.15 K (vibrations below 60 cm^-1 counted as 60): 406.8 J/(mol K)
Rotational constants (GHz): 3.323, 0.598, 0.573

14
C3H4F3NO3
C 1.2389 1.2558 0.8624
O -1.5525 -1.0024 -0.2563
F 1.4761 1.9501 -0.2573
O -1.7397 -2.7794 -1.4882
C 0.5207 -0.0331 0.5718
O -0.2656 -1.2892 -2.0675
H -1.4766 0.7958 0.5702
H 1.1611 -0.6233 -0.0793
F 2.4136 1.0351 1.4542
F 0.5246 2.0497 1.6723
C -0.8248 0.2222 -0.0828
N -1.1390 -1.7524 -1.3772
H 0.3861 -0.5615 1.5135
H -0.7229 0.7326 -1.0358

CCC(=O)OC(=O)C[C@H]1CO1, C7H10O4

Vibrational wavenumbers, cm⁻¹: 28, 40, 47, 72, 89, 121, 198, 215, 257, 286, 380, 392, 452, 538, 556, 629, 728, 806, 838, 853, 875, 902, 922, 1007, 1020, 1080, 1097, 1115, 1118, 1131, 1157, 1168, 1185, 1234, 1290, 1294, 1365, 1393, 1429, 1453, 1468, 1473, 1504, 1511, 1540, 1809, 1879, 3054, 3058, 3060, 3094, 3104, 3115, 3139, 3143, 3158, 3214
Zero-point energy: 437 kJ/mol
Entropy at 298.15 K (vibrations below 60 cm^-1 counted as 60): 458.6 J/(mol K)
Rotational constants (GHz): 4.117, 0.418, 0.404

21
C7H10O4
H 3.2838 3.1914 -2.0057
O -0.1690 -1.5640 -0.6322
H 2.7996 1.7570 -2.9161
C 0.7479 0.9953 -1.2244
O 0.3158 0.6699 -2.2845
C 2.4520 2.5292 -2.2343
H -0.8609 -2.6022 2.9394
H -1.0570 -0.2787 2.0532
H -2.6593 -2.3497 0.4198
C -2.1636 -1.9458 1.2939
C 1.9024 1.9152 -0.9607
C -0.4663 -0.6288 0.0446
O 0.1728 0.5943 -0.0208
O -2.8862 -2.1113 2.5124
H 1.6844 3.1024 -2.7494
C -1.5150 -0.6053 1.1189
H -1.8559 -3.9423 2.1707
C -1.6958 -2.8819 2.3090
H 2.6592 1.3298 -0.4347
H -2.2535 0.1533 0.8530
H 1.5646 2.6723 -0.2523

C[C@H](N)CC(F)(F)F, C4H8F3N

Vibrational wavenumbers, cm⁻¹: 45, 119, 173, 245, 292, 317, 322, 378, 458, 472, 543, 561, 671, 844, 849, 889, 922, 990, 1044, 1063, 1144, 1178, 1208, 1278, 1288, 1315, 1371, 1394, 1418, 1444, 1474, 1502, 1509, 1667, 2992, 3039, 3073, 3117, 3125, 3132, 3515, 3602
Zero-point energy: 335 kJ/mol
Entropy at 298.15 K (vibrations below 60 cm^-1 counted as 60): 376.5 J/(mol K)
Rotational constants (GHz): 3.522, 1.276, 1.155

16
C4H8F3N
H -0.4918 -1.6556 -0.3127
H -1.4903 -0.4460 0.5087
H 1.4980 -1.5941 1.0828
F -0.3283 -0.3532 -2.5418
C 0.5556 0.1532 0.2230
H 0.4983 -0.6603 2.2132
C -0.6989 -0.5895 -0.2259
C 1.1981 -0.5905 1.3809
H -0.1829 2.0503 -0.0723
C -1.2286 -0.1633 -1.5664
H 1.2620 0.1671 -0.6155
F -2.3218 -0.8588 -1.9005
F -1.5678 1.1361 -1.6051
H 2.0857 -0.0620 1.7280
N 0.1948 1.4936 0.6817
H 1.0179 1.9730 1.0216

O=Cc1ccccc1Br, C7H5BrO

Vibrational wavenumbers, cm⁻¹: 95, 126, 175, 227, 264, 330, 440, 473, 494, 638, 698, 713, 771, 835, 890, 979, 1010, 1022, 1045, 1064, 1134, 1177, 1223, 1292, 1318, 1421, 1475, 1500, 1614, 1636, 1745, 3010, 3192, 3202, 3212, 3218
Zero-point energy: 261 kJ/mol
Entropy at 298.15 K (vibrations below 60 cm^-1 counted as 60): 376.7 J/(mol K)
Rotational constants (GHz): 1.577, 0.942, 0.590

14
C7H5BrO
C -0.6040 -0.8051 0.5988
C 0.8454 0.7998 -0.4403
C 1.7216 -0.4161 1.5297
H 1.5257 -1.1871 2.2865
H -2.5404 -1.0468 -0.2833
O 2.7783 0.1733 1.5004
H 0.0496 1.8238 -2.1436
C -0.1335 1.0873 -1.3752
Br -0.9977 -2.1058 1.9198
H -2.1263 0.6371 -2.0459
C -1.5959 -0.5264 -0.3339
H 1.8055 1.2961 -0.4544
C 0.6272 -0.1512 0.5612
C -1.3556 0.4211 -1.3198